Calculated bonds broken and formed (isolated molecules, 298.15 K, bond dissociation enthalpies in kcal/mol, from a machine-learned potential, ±0.5 kcal/mol)

CCC(=O)NCC(=O)O + [H][H] -> CCC(=O)NCC=O + O; broken C-O in CCC(=O)NCC(=O)O 110.4, H-H in [H][H] 104.1; formed C-H in CCC(=O)NCC=O 91.1, O-H in O 118.6; ΔH 214.5 - 209.7 = 4.8 kcal/mol

CCC(=O)NCC(=O)OC + C -> CCC(=O)NC + COC(C)=O; broken N-C in CCC(=O)NCC(=O)OC 91.9, C-H in C 104.7; formed N-C in CCC(=O)NC 93.9, C-H in COC(C)=O 98.5; ΔH 196.6 - 192.4 = 4.2 kcal/mol